A relaxed molecule: calculated positions (Å); atoms in the order of the SMILES, hydrogens last

OC[C@@H](CCl)C1CCC1

22
OC[C@@H](CCl)C1CCC1
O -2.111 1.304 -1.922
C -1.701 0.839 -0.642
C -0.237 0.457 -0.729
C 0.630 1.625 -1.165
Cl 0.635 2.959 0.034
C 0.239 -0.168 0.566
C -0.318 -1.550 0.982
C 1.089 -1.901 1.513
C 1.656 -0.780 0.614
H -3.008 1.633 -1.853
H -1.830 1.616 0.116
H -2.283 -0.037 -0.344
H -0.141 -0.289 -1.527
H 0.267 2.051 -2.094
H 1.667 1.318 -1.277
H 0.119 0.542 1.387
H -0.567 -2.145 0.101
H -1.152 -1.580 1.679
H 1.186 -1.644 2.566
H 1.454 -2.912 1.357
H 2.466 -0.166 1.004
H 1.940 -1.171 -0.366

C3 [C@@H]: H13, C4, C6 clockwise seen from C2